Calculated positions (Å), molecules relaxed and distorted. Atoms in the order of the SMILES, hydrogens last

# COC[C@@H]1C[C@H]1/C=C/CF

Relaxed:
atom  x (Å)   y (Å)   z (Å)
C1    -3.892  -0.648  0.338
O2    -2.497  -0.535  0.493
C3    -2.014  0.670   -0.062
C4    -0.542  0.759   0.167
C5    0.313   1.482   -0.833
C6    0.382   -0.014  -0.743
C7    1.549   -0.712  -0.168
C8    2.749   -0.176  0.061
C9    3.848   -0.930  0.720
F10   4.959   -0.989  -0.120
H11   -4.175  -0.635  -0.720
H12   -4.415  0.167   0.849
H13   -4.192  -1.595  0.777
H14   -2.531  1.524   0.395
H15   -2.224  0.696   -1.140
H16   -0.233  0.823   1.201
H17   1.145   2.058   -0.458
H18   -0.175  1.906   -1.699
H19   -0.132  -0.561  -1.523
H20   1.386   -1.749  0.108
H21   2.964   0.848   -0.221
H22   4.179   -0.444  1.638
H23   3.545   -1.951  0.943

4204 meV higher:
atom  x (Å)   y (Å)   z (Å)
C1    -3.930  -0.659  0.364
O2    -2.470  -0.535  0.465
C3    -2.045  0.722   0.020
C4    -0.533  0.652   0.199
C5    0.402   1.464   -0.696
C6    0.297   0.079   -0.737
C7    1.546   -0.702  -0.041
C8    2.683   -0.308  0.035
C9    3.842   -0.967  0.591
F10   5.036   -0.863  -0.127
H11   -4.254  -0.609  -0.689
H12   -4.366  0.181   0.855
H13   -4.150  -1.583  0.873
H14   -2.573  1.396   0.324
H15   -2.179  0.697   -1.128
H16   -0.271  0.773   1.177
H17   1.193   2.003   -0.424
H18   -0.191  2.005   -1.565
H19   -0.061  -0.470  -1.498
H20   1.412   -1.752  0.052
H21   2.900   0.909   -0.163
H22   4.230   -0.451  1.487
H23   3.440   -2.009  1.008

# CC(=O)N/C=C\C(=O)OCC(F)F

Relaxed:
atom  x (Å)   y (Å)   z (Å)
C1    1.331   -3.523  -1.309
C2    -0.018  -2.900  -1.541
O3    -0.922  -3.449  -2.128
N4    -0.141  -1.611  -1.044
C5    -1.289  -0.886  -1.195
C6    -1.474  0.365   -0.726
C7    -0.436  1.066   0.009
O8    0.671   0.630   0.275
O9    -0.835  2.297   0.389
C10   0.138   3.069   1.084
C11   0.227   2.659   2.534
F12   1.154   3.452   3.131
F13   -0.958  2.882   3.151
H14   1.742   -3.244  -0.341
H15   2.017   -3.180  -2.083
H16   1.236   -4.601  -1.379
H17   0.617   -1.166  -0.544
H18   -2.066  -1.406  -1.736
H19   -2.413  0.866   -0.888
H20   -0.202  4.099   1.034
H21   1.117   2.964   0.624
H22   0.504   1.619   2.683

1530 meV higher:
atom  x (Å)   y (Å)   z (Å)
C1    1.365   -3.522  -1.268
C2    -0.002  -2.917  -1.541
O3    -0.967  -3.544  -2.284
N4    -0.179  -1.657  -1.026
C5    -1.298  -0.852  -1.180
C6    -1.437  0.427   -0.769
C7    -0.426  1.144   0.030
O8    0.663   0.670   0.384
O9    -0.781  2.313   0.422
C10   0.159   3.025   1.120
C11   0.271   2.660   2.481
F12   1.227   3.465   3.053
F13   -0.887  2.797   3.150
H14   1.753   -3.225  -0.312
H15   2.067   -3.185  -2.073
H16   1.291   -4.626  -1.432
H17   0.619   -1.132  -0.582
H18   -2.030  -1.388  -1.715
H19   -2.384  0.803   -0.857
H20   -0.127  4.105   1.062
H21   1.067   2.961   0.657
H22   0.526   1.656   2.664

# C[C@@H](N)c1ccc(Cl)cc1

9634 meV higher:
atom  x (Å)   y (Å)   z (Å)
C1    -1.311  -1.890  -0.213
C2    -0.175  -1.094  -0.991
N3    -0.978  -0.615  -2.175
C4    0.213   -0.320  -0.125
C5    1.296   -0.149  0.563
C6    1.890   0.759   1.530
C7    1.207   1.929   1.594
Cl8   1.608   3.252   2.876
C9    -0.036  2.201   0.979
C10   -0.623  1.018   0.061
H11   -1.570  -2.690  -0.819
H12   -2.153  -1.414  0.164
H13   -0.797  -2.289  0.653
H14   0.385   -1.581  -1.187
H15   -0.287  -0.066  -2.601
H16   -1.514  -1.098  -2.802
H17   2.097   -1.101  0.522
H18   2.940   0.673   1.789
H19   -0.736  3.052   1.227
H20   -1.463  1.439   -0.500

Relaxed:
atom  x (Å)   y (Å)   z (Å)
C1    -1.313  -1.972  -0.273
C2    -0.301  -1.099  -1.008
N3    -0.955  -0.517  -2.178
C4    0.209   -0.001  -0.103
C5    1.413   -0.154  0.578
C6    1.871   0.822   1.457
C7    1.109   1.964   1.649
Cl8   1.670   3.191   2.735
C9    -0.094  2.143   0.979
C10   -0.539  1.157   0.106
H11   -1.667  -2.776  -0.919
H12   -2.166  -1.368  0.030
H13   -0.864  -2.414  0.614
H14   0.559   -1.726  -1.275
H15   -0.289  0.011   -2.729
H16   -1.317  -1.252  -2.772
H17   2.007   -1.046  0.420
H18   2.807   0.703   1.982
H19   -0.670  3.042   1.140
H20   -1.468  1.288   -0.430

# O=C(COO)NCCc1ccccc1

Relaxed:
atom  x (Å)   y (Å)   z (Å)
O1    2.776   -0.795  -0.808
C2    1.830   -0.242  -1.350
C3    1.965   1.127   -2.006
O4    3.302   1.522   -2.121
O5    3.786   1.731   -0.773
N6    0.594   -0.782  -1.405
C7    0.255   -1.963  -0.630
C8    0.093   -1.656  0.862
C9    -0.933  -0.584  1.099
C10   -2.296  -0.884  1.062
C11   -3.250  0.115   1.215
C12   -2.853  1.434   1.408
C13   -1.499  1.745   1.449
C14   -0.547  0.742   1.294
H15   1.389   1.860   -1.433
H16   1.585   1.092   -3.028
H17   3.903   0.802   -0.510
H18   -0.159  -0.196  -1.722
H19   1.045   -2.696  -0.775
H20   -0.670  -2.366  -1.037
H21   1.060   -1.347  1.258
H22   -0.195  -2.578  1.371
H23   -2.611  -1.911  0.919
H24   -4.301  -0.137  1.191
H25   -3.594  2.211   1.532
H26   -1.183  2.767   1.605
H27   0.507   0.989   1.335

2000 meV higher:
atom  x (Å)   y (Å)   z (Å)
O1    2.776   -0.795  -0.808
C2    1.641   -0.132  -1.458
C3    1.965   1.127   -2.006
O4    3.302   1.522   -2.121
O5    3.786   1.731   -0.773
N6    0.594   -0.782  -1.405
C7    0.255   -1.963  -0.630
C8    0.093   -1.656  0.862
C9    -0.933  -0.584  1.099
C10   -2.296  -0.884  1.062
C11   -3.250  0.115   1.215
C12   -2.853  1.434   1.408
C13   -1.499  1.745   1.449
C14   -0.547  0.742   1.294
H15   1.389   1.860   -1.433
H16   1.585   1.092   -3.028
H17   3.903   0.802   -0.510
H18   -0.159  -0.196  -1.722
H19   1.045   -2.696  -0.775
H20   -0.670  -2.366  -1.037
H21   1.060   -1.347  1.258
H22   -0.195  -2.578  1.371
H23   -2.611  -1.911  0.919
H24   -4.301  -0.137  1.191
H25   -3.594  2.211   1.532
H26   -1.183  2.767   1.605
H27   0.507   0.989   1.335

# C/N=C(\CC(C)=O)OC(C)=O

3459 meV higher:
atom  x (Å)   y (Å)   z (Å)
C1    -1.230  -2.568  0.109
N2    -1.114  -1.295  0.813
C3    -0.197  -0.485  0.381
C4    0.656   -0.591  -0.738
C5    0.136   -0.462  -2.178
C6    -0.498  0.929   -2.258
O7    -0.012  -1.209  -3.049
O8    -0.168  0.684   0.954
C9    0.900   0.952   1.717
C10   0.759   2.256   2.445
O11   1.943   0.227   2.011
H12   -0.734  -2.579  -0.771
H13   -2.387  -2.677  -0.064
H14   -0.921  -3.394  0.947
H15   1.079   -1.692  -0.832
H16   1.496   0.144   -0.577
H17   -1.525  1.046   -1.481
H18   -0.994  1.089   -3.296
H19   0.052   1.739   -2.037
H20   0.605   3.031   1.752
H21   1.807   2.491   2.972
H22   0.107   2.259   3.168

Relaxed:
atom  x (Å)   y (Å)   z (Å)
C1    -1.242  -2.608  0.162
N2    -1.066  -1.323  0.812
C3    -0.202  -0.522  0.386
C4    0.748   -0.656  -0.775
C5    0.056   -0.357  -2.100
C6    -0.590  0.996   -2.237
O7    0.033   -1.181  -2.984
O8    -0.176  0.736   1.009
C9    0.911   0.972   1.789
C10   0.823   2.321   2.428
O11   1.798   0.174   1.929
H12   -0.665  -2.747  -0.753
H13   -2.298  -2.728  -0.069
H14   -0.976  -3.387  0.876
H15   1.159   -1.660  -0.821
H16   1.570   0.045   -0.637
H17   -1.421  1.075   -1.535
H18   -0.951  1.128   -3.252
H19   0.119   1.783   -1.981
H20   0.656   3.084   1.672
H21   1.739   2.519   2.973
H22   -0.026  2.337   3.108

# C=CC1C=CC=CC=C1

Relaxed:
atom  x (Å)   y (Å)   z (Å)
C1    1.347   0.440   -2.495
C2    0.859   0.360   -1.258
C3    -0.342  -0.471  -0.895
C4    -0.003  -1.551  0.102
C5    0.398   -1.329  1.368
C6    0.430   -0.056  2.054
C7    -0.378  1.003   1.805
C8    -1.422  1.058   0.807
C9    -1.469  0.371   -0.349
H10   0.891   -0.101  -3.314
H11   2.212   1.047   -2.721
H12   1.329   0.909   -0.450
H13   -0.691  -0.952  -1.809
H14   -0.045  -2.574  -0.251
H15   0.719   -2.185  1.947
H16   1.090   0.012   2.909
H17   -0.310  1.848   2.478
H18   -2.255  1.714   1.032
H19   -2.359  0.457   -0.961

1585 meV higher:
atom  x (Å)   y (Å)   z (Å)
C1    1.271   0.357   -2.523
C2    0.782   0.350   -1.314
C3    -0.393  -0.488  -0.832
C4    -0.034  -1.486  0.062
C5    0.444   -1.248  1.389
C6    0.389   -0.057  2.029
C7    -0.334  1.041   1.818
C8    -1.483  1.107   0.804
C9    -1.450  0.351   -0.330
H10   0.846   -0.089  -3.333
H11   2.194   1.028   -2.725
H12   1.345   0.974   -0.514
H13   -0.645  -0.921  -1.770
H14   -0.013  -2.545  -0.287
H15   0.747   -2.133  1.907
H16   1.062   -0.003  2.937
H17   -0.292  1.836   2.495
H18   -2.194  1.737   1.042
H19   -2.352  0.439   -0.974